**Calculated conformers (gas phase, atoms numbered as in the SMILES, hydrogens last, ±0.1 kcal/mol)**

**O=C(O)[C@H]1CC[C@H](F)[C@H](S(=O)(=O)N[C@H]2NCCCS2)CS1**

conformer	shape	energy above the lowest (kcal/mol)
1	O1-C2-O3-H22 1°; O1-C2-C4-C5 106°; C7-C9-S10-O11 -47°; C9-S10-N13-C14 75°; S10-N13-C14-N15 77°; N13 on C14 axial; hydrogen bond N15-H···O12 2.23 Å	0.00
2	O1-C2-O3-H22 0°; O1-C2-C4-C5 -97°; C7-C9-S10-O11 57°; C9-S10-N13-C14 -89°; S10-N13-C14-N15 88°; N13 on C14 equatorial	1.67
3	O1-C2-O3-H22 -3°; O1-C2-C4-C5 -38°; C7-C9-S10-O11 -167°; C9-S10-N13-C14 -93°; S10-N13-C14-N15 88°	2.87
4	O1-C2-O3-H22 -2°; O1-C2-C4-C5 -44°; C7-C9-S10-O11 -35°; C9-S10-N13-C14 -130°; S10-N13-C14-N15 89°; N13 on C14 axial	2.94
5	O1-C2-O3-H22 0°; O1-C2-C4-C5 101°; C7-C9-S10-O11 -179°; C9-S10-N13-C14 80°; S10-N13-C14-N15 139°; N13 on C14 equatorial	3.42

**O=C(O)[C@H]1CC[C@H](F)[C@H](S(=O)(=O)N[C@@H]2NCCCS2)CS1**

conformer	shape	energy above the lowest (kcal/mol)
1	O1-C2-O3-H22 2°; O1-C2-C4-C5 111°; C7-C9-S10-O11 43°; C9-S10-N13-C14 -94°; S10-N13-C14-N15 -80°; N13 on C14 axial	0.00
2	O1-C2-O3-H22 1°; O1-C2-C4-C5 159°; C7-C9-S10-O11 -87°; C9-S10-N13-C14 -91°; S10-N13-C14-N15 -84°; N13 on C14 equatorial	2.21
3	O1-C2-O3-H22 -3°; O1-C2-C4-C5 -12°; C7-C9-S10-O11 52°; C9-S10-N13-C14 111°; S10-N13-C14-N15 -88°; N13 on C14 axial	4.75
4	O1-C2-O3-H22 -2°; O1-C2-C4-C5 -38°; C7-C9-S10-O11 46°; C9-S10-N13-C14 -99°; S10-N13-C14-N15 -160°	5.03

**O=C(O)[C@H]1CC[C@@H](F)N1**

conformer	shape	energy above the lowest (kcal/mol)
1	O1-C2-O3-H10 0°; O1-C2-C4-C5 -124°	0.00
2	O1-C2-O3-H10 178°; O1-C2-C4-C5 80°; hydrogen bond O3-H···N9 2.01 Å	1.02
3	O1-C2-O3-H10 -177°; O1-C2-C4-C5 103°	1.70
4	O1-C2-O3-H10 178°; O1-C2-C4-C5 -126°	4.99

**O=C(O)[C@H]1CC[C@@H](/N=N/[C@H]2CC[C@H]2B(O)O)Cc2ccccc21**

conformer	shape	energy above the lowest (kcal/mol)
1	O1-C2-O3-H24 0°; O1-C2-C4-C5 -128°; C6-C7-N8-N9 -116°; N8-N9-C10-C11 -101°; C12-C13-B14-O15 -20°	0.00
2	O1-C2-O3-H24 0°; O1-C2-C4-C5 -126°; C6-C7-N8-N9 -136°; N8-N9-C10-C11 1°; C12-C13-B14-O15 -64°; hydrogen bond O16-H···N9 2.02 Å	2.09
3	O1-C2-O3-H24 -177°; O1-C2-C4-C5 28°; C6-C7-N8-N9 -96°; N8-N9-C10-C11 -95°; C12-C13-B14-O15 -22°	3.95
4	O1-C2-O3-H24 -175°; O1-C2-C4-C5 26°; C6-C7-N8-N9 4°; N8-N9-C10-C11 138°; C12-C13-B14-O15 2°; hydrogen bond O16-H···O1 2.23 Å	4.01
5	O1-C2-O3-H24 1°; O1-C2-C4-C5 117°; C6-C7-N8-N9 -127°; N8-N9-C10-C11 130°; C12-C13-B14-O15 12°	6.72